Computed forces (±0.009 eV/Å), one bond to hydrogen stretched or pressed. Atoms in the order of the SMILES, hydrogens last

molecule,bond,relaxed length (Å),length (Å),"force on H, away from its neighbour (eV/Å)",energy above the relaxed shape (eV)
CC(=O)C/C=C(\C)[C@@H]1CO1,C1–H12,1.091,1.201,-2.639,0.160
C=CCO/C=C\B(O)O,C2–H12,1.084,0.954,6.545,0.373
O=C(Cc1cccs1)C[C@@H](O)c1ccncc1,C10–H25,1.091,0.961,6.274,0.360